Enthalpies of isomers of C10H18N2O2 (computed, isolated molecules, 298.15 K, ±0.2 kcal/mol)

isomer,enthalpy above the lowest of these (kcal/mol)
COC(=O)[C@@H]1CCN[C@H]2CNCC[C@@H]21,6.3
COC(=O)[C@@H]1CCN[C@@H]2CNCC[C@H]21,0.0
COC(=O)[C@@H]1CCN[C@@H]2CNCC[C@@H]21,0.0
COC(=O)[C@@H]1CCN[C@H]2CNCC[C@H]21,0.8